Computed bond dissociation enthalpy by substituent (isolated molecules, 298.15 K, ±0.5 kcal/mol):

{"substituent": "acetoxy", "molecule": "CC(=O)OCC(=O)CN(C)C", "product": "CC(=O)O[CH]C(=O)CN(C)C + [H]", "bond_dissociation_enthalpy_kcal_per_mol": 91.1}
{"substituent": "nitroamino", "molecule": "CN(C)CC(=O)CN[N+](=O)[O-]", "product": "CN(C)CC(=O)[CH]N[N+](=O)[O-] + [H]", "bond_dissociation_enthalpy_kcal_per_mol": 86.3}
{"substituent": "hydroxymethyl", "molecule": "CN(C)CC(=O)CCO", "product": "CN(C)CC(=O)[CH]CO + [H]", "bond_dissociation_enthalpy_kcal_per_mol": 92.6}
{"substituent": "nitrosooxy", "molecule": "CN(C)CC(=O)CON=O", "product": "CN(C)CC(=O)[CH]ON=O + [H]", "bond_dissociation_enthalpy_kcal_per_mol": 88.4}
{"substituent": "isopropyl", "molecule": "CC(C)CC(=O)CN(C)C", "product": "CC(C)[CH]C(=O)CN(C)C + [H]", "bond_dissociation_enthalpy_kcal_per_mol": 91.4}
{"substituent": "chloro", "molecule": "CN(C)CC(=O)CCl", "product": "CN(C)CC(=O)[CH]Cl + [H]", "bond_dissociation_enthalpy_kcal_per_mol": 89.4}
{"substituent": "formyl", "molecule": "CN(C)CC(=O)CC=O", "product": "CN(C)CC(=O)[CH]C=O + [H]", "bond_dissociation_enthalpy_kcal_per_mol": 90.6}
{"substituent": "ethyl", "molecule": "CCCC(=O)CN(C)C", "product": "CC[CH]C(=O)CN(C)C + [H]", "bond_dissociation_enthalpy_kcal_per_mol": 91.3}